Geometry (computed, isolated molecules, Å, at the energy minimum):

Cc1cc2conc2nc1Oc1ccccc1, C13H10N2O2:

27
C13H10N2O2
C 2.188 -0.695 1.434
C -3.038 -0.241 -0.681
C 1.723 0.167 0.456
C -0.146 -1.442 -2.821
H 0.546 -0.699 -3.216
H 3.008 3.081 1.550
H -0.775 -1.803 -3.631
O 1.005 -0.366 -0.615
H 3.330 -0.840 3.241
H 1.941 -1.745 1.381
C 3.258 1.178 2.512
N -3.036 0.804 1.349
H 0.457 -2.268 -2.447
C 2.781 2.025 1.517
H 3.857 1.575 3.318
H -5.286 -0.190 -0.746
C -2.275 0.288 0.404
C 2.008 1.521 0.478
N -0.911 0.264 0.464
C 2.962 -0.180 2.469
O -4.335 0.616 0.884
C -4.324 0.003 -0.305
H 1.622 2.163 -0.300
C -0.991 -0.857 -1.733
H -2.879 -1.245 -2.625
C -2.348 -0.831 -1.779
C -0.343 -0.282 -0.560

Rotational constants (GHz): 0.900, 0.305, 0.247

Cc1cc2nc(SC/C=N/O)oc2cn1, C9H9N3O2S:

24
C9H9N3O2S
H -2.114 -1.585 3.746
H 0.647 -0.533 2.803
O -1.844 1.256 -0.124
N 0.028 -0.898 4.739
C -0.897 1.848 -2.356
H 2.527 -0.611 -3.824
H 2.484 1.104 -4.266
C -1.455 0.258 0.716
C -0.988 1.116 -1.191
C -0.144 0.050 -0.925
C -1.472 -1.241 2.938
C -0.141 -0.849 3.478
C 0.823 -0.288 -1.861
H 1.324 -0.576 6.034
H -1.549 2.682 -2.577
S -2.354 0.160 2.191
C 1.876 0.218 -4.092
N -0.472 -0.487 0.321
N 0.033 1.524 -3.255
O 1.325 -0.501 5.077
C 0.866 0.491 -3.017
H 1.508 -1.107 -1.705
H -1.382 -2.012 2.177
H 1.371 -0.019 -5.027

Rotational constants (GHz): 1.125, 0.253, 0.219